Bond lengths and angles (calculated, gas phase, atoms numbered as in the SMILES, hydrogens last)

CC(=O)O[C@H](O)C(=O)C[SiH3]:

bond: length (Å)
C1-C2: 1.497
C2=O3: 1.204
C2-O4: 1.352
O4-C5: 1.447
C5-O6: 1.364
C5-C7: 1.534
C7=O8: 1.213
C7-C9: 1.490
C9-Si10: 1.889

angle: value (degrees)
C1-C2-O3: 125.6
C1-C2-O4: 110.7
O3-C2-O4: 123.6
C2-O4-C5: 117.2
O4-C5-O6: 109.0
O4-C5-C7: 106.0
O6-C5-C7: 110.8
C5-C7-O8: 118.0
C5-C7-C9: 118.2
O8-C7-C9: 123.7
C7-C9-Si10: 113.0

CC(=O)O[C@H](O)C(=O)Cc1ccc(Cl)cc1:

bond: length (Å)
C1-C2: 1.495
C2=O3: 1.208
C2-O4: 1.347
O4-C5: 1.438
C5-O6: 1.382
C5-C7: 1.530
C7=O8: 1.207
C7-C9: 1.513
C9-C10: 1.510
C10:C11: 1.392
C11:C12: 1.390
C12:C13: 1.388
C13-Cl14: 1.732
C13:C15: 1.389
C15:C16: 1.389
C16:C10: 1.394

angle: value (degrees)
C1-C2-O3: 126.1
C1-C2-O4: 111.1
O3-C2-O4: 122.8
C2-O4-C5: 114.5
O4-C5-O6: 112.1
O4-C5-C7: 104.6
O6-C5-C7: 109.4
C5-C7-O8: 119.1
C5-C7-C9: 117.5
O8-C7-C9: 123.3
C7-C9-C10: 110.5
C9-C10-C11: 121.2
C9-C10-C16: 119.8
C11-C10-C16: 118.9